Isomers, computed (isolated molecules, 298.15 K):

C6H14O4 (±0.2 kcal/mol)

isomer	enthalpy above the lowest of these (kcal/mol)
COCC[C@@H](O)[C@@H](O)OC	0.1
COCC[C@@H](O)[C@H](O)OC	0.0

C8H16S (±0.4 kcal/mol)

isomer	enthalpy above the lowest of these (kcal/mol)
CS[C@@H]1C[C@H]1C(C)(C)C	22.8
CC[C@@H]1CCCCSC1	5.7
CC(C)(C)[C@@H]1CCSC1	0.8
CC(C)[C@@H]1CCCCS1	0.0
CC(C)[C@@H]1CCCSC1	0.9

C7H8BN3O3 (±0.2 kcal/mol)

isomer	enthalpy above the lowest of these (kcal/mol)
NC(=O)c1cnc(/C=C/B(O)O)cn1	0.0
NC(=O)c1cnc(/C=C\B(O)O)cn1	0.9

C4H9FN2O (±0.18 kcal/mol)

isomer	enthalpy above the lowest of these (kcal/mol)
CO/C(CN)=N\CF	2.8
CO/C(CN)=N/CF	0.0

C5H9NO4 (±0.5 kcal/mol)

isomer	enthalpy above the lowest of these (kcal/mol)
NC(=O)CC(=O)[C@@H](O)CO	1.1
NCC(=O)[C@@H](O)CC(=O)O	0.0

C9H9F3 (±0.5 kcal/mol)

isomer	enthalpy above the lowest of these (kcal/mol)
FC(F)C[C@@H](F)c1ccccc1	0.0
CC#C[C@@H]1CCC=C1C(F)(F)F	39.8

C5H10BrP (±0.17 kcal/mol)

isomer	enthalpy above the lowest of these (kcal/mol)
C/C(=C/Br)P(C)C	2.3
C/C(=C\Br)P(C)C	0.0

C13H18OSi (±0.2 kcal/mol)

isomer	enthalpy above the lowest of these (kcal/mol)
C[Si](C)(C)[C@H]1C=C[C@@H](c2ccco2)C=C1	0.0
C[Si](C)(C)[C@H]1C=C[C@H](c2ccco2)C=C1	0.2